# Computed isomers (isolated molecules, 298.15 K, ±1.3 kJ/mol)

## C7H17NSi

{"isomer": "CC[C@H]1C[N@]1[Si](C)(C)C", "delta_h_relative_to_the_lowest_isomer_listed_kj_per_mol": 0.0}
{"isomer": "C[Si](C)(C)C/C=C/CN", "delta_h_relative_to_the_lowest_isomer_listed_kj_per_mol": 17.7}
{"isomer": "CN(C)/C=C/[Si](C)(C)C", "delta_h_relative_to_the_lowest_isomer_listed_kj_per_mol": 35.6}

## C10H15N

{"isomer": "C#CC/C=C/N(C)CC(=C)C", "delta_h_relative_to_the_lowest_isomer_listed_kj_per_mol": 0.0}
{"isomer": "C#CC/C=C\\N(C)CC(=C)C", "delta_h_relative_to_the_lowest_isomer_listed_kj_per_mol": 14.2}